## Calculated reaction enthalpies from bond strengths (isolated molecules, 298.15 K, bond dissociation enthalpies in kJ/mol, ±2 kJ/mol)

COc1cc(C=O)n[nH]1 + ammonia (N) -> CON + O=Cc1cc[nH]n1; broken O-C in COc1cc(C=O)n[nH]1 453.1, N-H in ammonia (N) 448.6; formed O-N in CON 231.3, C-H in O=Cc1cc[nH]n1 501.6; ΔH 901.7 - 732.9 = 168.8 kJ/mol

COc1cc(Cl)nc(C(C)(C)C)c1 + hydrogen chloride (Cl) -> COc1cc(C(C)(C)C)nc(Cl)c1Cl + hydrogen ([H][H]); broken C-H in COc1cc(Cl)nc(C(C)(C)C)c1 480.5, Cl-H in hydrogen chloride (Cl) 431.1; formed C-Cl in COc1cc(C(C)(C)C)nc(Cl)c1Cl 394.3, H-H in hydrogen ([H][H]) 435.4; ΔH 911.6 - 829.7 = 81.9 kJ/mol